# Calculated deprotonation enthalpy by substituent (gas phase, 298.15 K, ±0.5 kcal/mol)

substituent,molecule,product,deprotonation enthalpy (kcal/mol)
methylsulfonyl,CS(=O)(=O)CNC(=O)CO,CS(=O)(=O)CNC(=O)[CH-]O,356.9
cyano,N#CCNC(=O)CO,N#CCNC(=O)[CH-]O,362.1
acetamido,CC(=O)NCNC(=O)CO,CC(=O)NCNC(=O)[CH-]O,362.8
carbamoyl,NC(=O)CNC(=O)CO,NC(=O)CNC(=O)[CH-]O,364.8
trifluoromethyl,O=C(CO)NCC(F)(F)F,O=C([CH-]O)NCC(F)(F)F,365.8
methoxy,COCNC(=O)CO,COCNC(=O)[CH-]O,370.0
phenyl,O=C(CO)NCc1ccccc1,O=C([CH-]O)NCc1ccccc1,370.4
benzyl,O=C(CO)NCCc1ccccc1,O=C([CH-]O)NCCc1ccccc1,371.5
methoxycarbonyl,COC(=O)CNC(=O)CO,COC(=O)CNC(=O)[CH-]O,373.3
aminomethyl,NCCNC(=O)CO,NCCNC(=O)[CH-]O,373.7
cyclopropyl,O=C(CO)NCC1CC1,O=C([CH-]O)NCC1CC1,374.7
tert-butyl,CC(C)(C)CNC(=O)CO,CC(C)(C)CNC(=O)[CH-]O,375.8